**Conformers (computed, isolated molecules, atoms numbered as in the SMILES, hydrogens last, machine-learned potential, ±0.4 kJ/mol)**

O=C(CF)C(=O)CCc1ccccc1:

conformer	shape	ΔE (kJ/mol)
1	O1-C2-C3-F4 0°; O1-C2-C5-O6 -163°; C2-C5-C7-C8 101°; C5-C7-C8-C9 -54°; C7-C8-C9-C10 -76°	0.00
2	O1-C2-C3-F4 0°; O1-C2-C5-O6 -180°; C2-C5-C7-C8 180°; C5-C7-C8-C9 -180°; C7-C8-C9-C10 -89°	1.63
3	O1-C2-C3-F4 0°; O1-C2-C5-O6 174°; C2-C5-C7-C8 -131°; C5-C7-C8-C9 63°; C7-C8-C9-C10 -101°	1.95
4	O1-C2-C3-F4 0°; O1-C2-C5-O6 179°; C2-C5-C7-C8 79°; C5-C7-C8-C9 -179°; C7-C8-C9-C10 87°	3.14
5	O1-C2-C3-F4 0°; O1-C2-C5-O6 -177°; C2-C5-C7-C8 -180°; C5-C7-C8-C9 -179°; C7-C8-C9-C10 2°	5.77

O=C(CF)C(=O)Cc1ccco1:

conformer	shape	ΔE (kJ/mol)
1	O1-C2-C3-F4 2°; O1-C2-C5-O6 166°; C2-C5-C7-C8 -75°; C5-C7-C8-C9 92°	0.00
2	O1-C2-C3-F4 0°; O1-C2-C5-O6 179°; C2-C5-C7-C8 -175°; C5-C7-C8-C9 -107°	1.49
3	O1-C2-C3-F4 2°; O1-C2-C5-O6 163°; C2-C5-C7-C8 -88°; C5-C7-C8-C9 -116°	4.03
4	O1-C2-C3-F4 3°; O1-C2-C5-O6 162°; C2-C5-C7-C8 -84°; C5-C7-C8-C9 -95°	4.44

O=C(CO)C(=O)CC(F)F:

conformer	shape	ΔE (kJ/mol)
1	O1-C2-C3-O4 1°; C2-C3-O4-H13 -1°; O1-C2-C5-O6 177°; C2-C5-C7-C8 -167°; C5-C7-C8-F9 70°; hydrogen bond O4-H···O1 2.08 Å	0.00
2	O1-C2-C3-O4 0°; C2-C3-O4-H13 -1°; O1-C2-C5-O6 -174°; C2-C5-C7-C8 59°; C5-C7-C8-F9 167°; hydrogen bond O4-H···O1 2.09 Å	1.62